**Computed effects of one substituent (gas phase, 298.15 K, ±2 kJ/mol)**

Deprotonation enthalpy:

substituent: molecule, product, deprotonation enthalpy (kJ/mol)
cyanomethyl: N#CCCC(=O)C(O)OC(F)(F)F, N#CCCC(=O)[C-](O)OC(F)(F)F, 1438.3
hydroxy: O=C(CO)C(O)OC(F)(F)F, O=C(CO)[C-](O)OC(F)(F)F, 1451.4
2-furyl: O=C(Cc1ccco1)C(O)OC(F)(F)F, O=C(Cc1ccco1)[C-](O)OC(F)(F)F, 1471.7
methoxy: COCC(=O)C(O)OC(F)(F)F, COCC(=O)[C-](O)OC(F)(F)F, 1475.2
methyl: CCC(=O)C(O)OC(F)(F)F, CCC(=O)[C-](O)OC(F)(F)F, 1491.6
H: CC(=O)C(O)OC(F)(F)F, CC(=O)[C-](O)OC(F)(F)F, 1493.4

methylsulfonyl: CS(=O)(=O)CC(=O)COS(C)(=O)=O, CS(=O)(=O)CC(=O)[CH-]OS(C)(=O)=O, 1388.8
acetoxy: CC(=O)OCC(=O)COS(C)(=O)=O, CC(=O)OCC(=O)[CH-]OS(C)(=O)=O, 1423.6
benzyl: CS(=O)(=O)OCC(=O)CCc1ccccc1, CS(=O)(=O)O[CH-]C(=O)CCc1ccccc1, 1435.4
methoxycarbonyl: COC(=O)CC(=O)COS(C)(=O)=O, COC(=O)CC(=O)[CH-]OS(C)(=O)=O, 1438.8
tert-butyl: CC(C)(C)CC(=O)COS(C)(=O)=O, CC(C)(C)CC(=O)[CH-]OS(C)(=O)=O, 1444.5
methyl: CCC(=O)COS(C)(=O)=O, CCC(=O)[CH-]OS(C)(=O)=O, 1450.4
H: CC(=O)COS(C)(=O)=O, CC(=O)[CH-]OS(C)(=O)=O, 1451.7

Loss of hydrogen bromide:

substituent: molecule, product, reaction enthalpy (kJ/mol)
H: CCC(Br)Br, CC=CBr + Br, 59.7
carboxymethyl: O=C(O)CCCC(Br)Br, O=C(O)CCC=CBr + Br, 60.1
allyl: C=CCCCC(Br)Br, C=CCCC=CBr + Br, 62.9
4-aminophenyl: Nc1ccc(CCC(Br)Br)cc1, Nc1ccc(CC=CBr)cc1 + Br, 66.5
ethynyl: C#CCCC(Br)Br, C#CCC=CBr + Br, 67.4
fluoro: FCCC(Br)Br, FCC=CBr + Br, 69.4
trifluoromethoxy: FC(F)(F)OCCC(Br)Br, FC(F)(F)OCC=CBr + Br, 69.9